Calculated acidities of CC(C)COC(=O)OCS(C)=O (gas phase, 298.15 K, ±0.5 kcal/mol)

{"ion_formed": "[CH2-]S(=O)COC(=O)OCC(C)C", "atom": "C", "deprotonation_enthalpy_kcal_per_mol": 366.7}
{"ion_formed": "CC(C)COC(=O)O[CH-]S(C)=O", "atom": "C", "deprotonation_enthalpy_kcal_per_mol": 367.5}